**Reaction thermochemistry (calculated, gas phase, 298.15 K, ±1.5 to 3 kJ/mol)**

reaction	reaction enthalpy (kJ/mol)
CC(C)C=CP + BrBr = CC(C)C(Br)C(P)Br	-115.8
CC(C)C=CP + Br = CC(C)CC(P)Br	-66.3
CC(C)C=CP + C = C=CP + CC(C)C	21.2
CC(C)C=CP + ClCl = CC(C=CP)CCl + Cl	-119.1
CC(C)C=CP + [H][H] = CC(C)CCP	-119.9
CC(C)C=CP + ClCl = CC(C)(Cl)C=CP + Cl	-134.6
CC(C)C=CP + O = CC(C)C(O)CP	-42.4
CC(C)C=CP + Cl = CC(C)C(Cl)CP	-64.9
OC1Cc2nn[nH]c21 + ClCl = OC1(Cl)Cc2nn[nH]c21 + Cl	-128.7
OC1Cc2nn[nH]c21 + ClCl = OC1c2[nH]nnc2C1Cl + Cl	-124.9
OC1Cc2nn[nH]c21 = O=C1Cc2nn[nH]c21 + [H][H]	51.8
Cc1nncn1C(N)=O + ClCl = NC(=O)n1cnnc1CCl + Cl	-109.0
Cc1nncn1C(N)=O + O = Cc1nncn1C(=O)O + N	4.9
Cc1nncn1C(N)=O + O[N+](=O)[O-] = Cc1nnc([N+](=O)[O-])n1C(N)=O + O	-76.6
Cc1nncn1C(N)=O + ClCl = Cc1nnc(Cl)n1C(N)=O + Cl	-103.9
CN=C(C)[SiH3] + ClCl = CC([SiH3])=NCCl + Cl	-124.0
CN=C(C)[SiH3] + [H][H] = CNC(C)[SiH3]	-86.8
CN=C(C)[SiH3] + C = CC + CN=C[SiH3]	29.3
CN=C(C)[SiH3] + ClCl = CN=C([SiH3])CCl + Cl	-118.3
O=C(CO)NCO = O=CC(=O)NCO + [H][H]	89.5
O=C(CO)NCO + ClCl = O=C(NCO)C(O)Cl + Cl	-132.7
O=C(CO)NCO + ClCl = O=C(CO)NC(O)Cl + Cl	-129.5
O=C(CO)NCO = O=CNC(=O)CO + [H][H]	46.0
O=C(CO)NCO + C = CCO + O=CNCO	39.4
O=C(CO)NCO + C = CC(=O)NCO + CO	24.3
O=C(CO)NCO + O = NCO + O=C(O)CO	26.7
CCOC(=S)CC=O + [H][H] = CCOC(=S)CCO	-78.4
CCOC(=S)CC=O + C#N = CCOC(=S)CC(O)C#N	-58.1
CCOC(=S)CC=O + NO = CCOC(=S)CC=NO + O	-54.5
CCOC(=S)CC=O + CN = CCOC(=S)CC=NC + O	-22.7
CCOC(=S)CC=O + O = CCOC(=S)CC(O)O	-41.4
CCOC(=S)CC=O + C = C=O + CCOC(=S)CC	36.6
CCOC(=S)CC=O + CO = CCOC(=S)CC(O)OC	-55.3
CCOC(=S)CC=O + OO = CCOC(=S)CC(=O)O + O	-367.8
CC(=[N+]=[N-])c1ccco1 + O = CC(O)c1ccco1 + N#N	-233.8
CC(=[N+]=[N-])c1ccco1 + ClCl = CC(=[N+]=[N-])c1occc1Cl + Cl	-106.3
CC(=[N+]=[N-])c1ccco1 + O[N+](=O)[O-] = CC(=[N+]=[N-])c1occc1[N+](=O)[O-] + O	-116.4
CC(=[N+]=[N-])c1ccco1 + ClCl = [N-]=[N+]=C(CCl)c1ccco1 + Cl	-114.1
CC(=[N+]=[N-])c1ccco1 + ClCl = CC(=[N+]=[N-])c1cc(Cl)co1 + Cl	-109.4
CC(=[N+]=[N-])c1ccco1 + C = CC + [N-]=[N+]=Cc1ccco1	21.2
CC(=[N+]=[N-])c1ccco1 + O[N+](=O)[O-] = CC(=[N+]=[N-])c1cc([N+](=O)[O-])co1 + O	-114.4
CC=CC + ClCl = CC=CCCl + Cl	-116.6
CC=CC + Cl = CCC(C)Cl	-65.3
CC=CC + Br = CCC(C)Br	-72.9
CC=CC + C = C=CC + CC	20.7
CC=CC + O = CCC(C)O	-41.0
CC=CC + C=CC=C = CC1CC=CCC1C	-161.1
CC=CC + [H][H] = CCCC	-115.2
CC=CC + BrBr = CC(Br)C(C)Br	-124.8
CC(=O)NBCC(F)F + C = CC + O=CNBCC(F)F	32.8
CC(=O)NBCC(F)F + O = CC(=O)O + NBCC(F)F	-14.8
CC(=O)NBCC(F)F + ClCl = O=C(CCl)NBCC(F)F + Cl	-97.2
CC(=O)NBCC(F)F + ClCl = CC(=O)NBCC(F)(F)Cl + Cl	-126.8
CON=O + ClCl = O=NOCCl + Cl	-122.4
CON=O + O = CO + O=NO	23.5
NCC=S + C = C=S + CCN	38.9
NCC=S + ClCl = NC(Cl)C=S + Cl	-134.8
NCC=S + C = CC=S + CN	22.2
N=C=NCCO = C=CN=C=N + O	25.7
N=C=NCCO + ClCl = N=C=NCC(O)Cl + Cl	-143.1
N=C=NCCO + ClCl = N=C=NC(Cl)CO + Cl	-132.6
N=C=NCCO = N=C=NCC=O + [H][H]	75.5
N=C=NCCO + C = CCN=C=N + CO	24.1
N=C=NCCO + C = CCO + CN=C=N	19.2